## Reaction enthalpies from bond strengths (computed, isolated molecules, 298.15 K, bond dissociation enthalpies in kcal/mol, ±0.5 kcal/mol)

CC(N)C(=O)NCF + OO -> CC(N)C(=O)O + ONCF
Broken: C-N in CC(N)C(=O)NCF 97.1, O-O in OO 50.1
Formed: C-O in CC(N)C(=O)O 108.4, N-O in ONCF 63.5
ΔH = 147.2 - 171.9 = -24.7 kcal/mol

Cc1nnn[nH]1 + Cl -> ClCc1nnn[nH]1 + [H][H]
Broken: C-H in Cc1nnn[nH]1 94.0, Cl-H in Cl 103.0
Formed: C-Cl in ClCc1nnn[nH]1 73.1, H-H in [H][H] 104.1
ΔH = 197.0 - 177.2 = 19.8 kcal/mol